Vibrations of O/N=C\n1nnnc1O[C@@](O)(COc1nncs1)C(F)F, C7H7F2N7O4S (calculated, isolated molecules, harmonic):

Frequencies (harmonic, cm-1): 26, 31, 40, 56, 70, 89, 101, 135, 145, 161, 172, 203, 232, 272, 284, 315, 323, 344, 382, 404, 444, 486, 520, 553, 572, 576, 583, 590, 614, 628, 635, 695, 704, 741, 754, 768, 775, 818, 829, 856, 903, 909, 968, 1003, 1017, 1047, 1073, 1104, 1121, 1140, 1146, 1152, 1195, 1230, 1255, 1297, 1301, 1315, 1333, 1360, 1392, 1398, 1421, 1435, 1470, 1479, 1489, 1528, 1553, 1603, 1694, 3118, 3121, 3191, 3248, 3251, 3644, 3710
Zero-point energy: 476 kJ/mol
Entropy at 298.15 K (vibrations below 60 cm^-1 counted as 60): 581.4 J/(mol K)
Rotational constants (GHz): 0.385, 0.295, 0.203